Geometry (computed, gas phase, Å, at the energy minimum)

FC(F)(F)C1=CCCC1, C6H7F3

Rotational constants (GHz): 3.207, 1.126, 0.996

16
FC(F)(F)C1=CCCC1 C6H7F3
F -0.823 2.465 -1.520
C -0.567 2.082 -0.266
F 0.409 2.878 0.199
F -1.660 2.355 0.465
C -0.197 0.648 -0.167
C -0.133 -0.204 -1.189
C 0.200 -1.591 -0.716
C 0.692 -1.358 0.725
C 0.078 -0.014 1.157
H -0.342 0.053 -2.217
H 0.945 -2.083 -1.340
H -0.699 -2.213 -0.743
H 0.431 -2.172 1.397
H 1.778 -1.267 0.719
H 0.745 0.570 1.789
H -0.856 -0.148 1.707

C=C[C@@H](O/C=C/CCO)[Si](C)(C)C, C10H20O2Si

Rotational constants (GHz): 0.962, 0.404, 0.331

33
C=C[C@@H](O/C=C/CCO)[Si](C)(C)C C10H20O2Si
C -3.349 -1.671 -0.075
C -2.403 -1.307 0.790
C -1.074 -0.727 0.435
O -0.912 -0.766 -0.991
C 0.306 -1.070 -1.497
C 1.450 -1.349 -0.863
C 2.706 -1.665 -1.619
C 3.762 -0.582 -1.433
O 3.335 0.669 -1.940
Si -0.956 1.093 1.011
C -2.416 2.006 0.302
C -0.980 1.114 2.878
C 0.621 1.859 0.368
H -4.290 -2.068 0.275
H -3.193 -1.585 -1.140
H -2.584 -1.403 1.856
H -0.304 -1.335 0.918
H 0.262 -1.076 -2.579
H 1.518 -1.334 0.217
H 2.486 -1.763 -2.683
H 3.123 -2.617 -1.279
H 4.667 -0.837 -1.981
H 4.024 -0.500 -0.372
H 2.478 0.855 -1.546
H -2.356 3.070 0.536
H -2.437 1.899 -0.783
H -3.358 1.622 0.693
H -1.910 0.702 3.271
H -0.888 2.135 3.253
H -0.154 0.535 3.293
H 0.682 2.903 0.683
H 0.627 1.845 -0.723
H 1.514 1.348 0.728

CC/C(CC(F)F)=N\C, C6H11F2N

Rotational constants (GHz): 2.377, 0.924, 0.797

20
CC/C(CC(F)F)=N\C C6H11F2N
C -1.644 1.458 0.532
C -0.441 1.068 -0.330
C 0.173 -0.220 0.154
C -0.479 -1.502 -0.312
C 0.257 -2.060 -1.501
F 0.200 -1.182 -2.544
F -0.334 -3.207 -1.924
N 1.186 -0.343 0.915
C 1.867 0.861 1.373
H -2.102 2.372 0.160
H -2.403 0.676 0.524
H -1.345 1.621 1.566
H -0.759 0.930 -1.364
H 0.297 1.867 -0.321
H -0.433 -2.242 0.484
H -1.518 -1.347 -0.603
H 1.305 -2.267 -1.296
H 2.407 1.338 0.553
H 1.179 1.594 1.799
H 2.589 0.583 2.135

O=C(Nc1ccsc1)[C@@H]1CC[C@@H]2SC[C@@]21SCc1c[nH]nn1, C14H16N4OS3

Rotational constants (GHz): 0.299, 0.174, 0.130

38
O=C(Nc1ccsc1)[C@@H]1CC[C@@H]2SC[C@@]21SCc1c[nH]nn1 C14H16N4OS3
O 1.861 0.574 -2.001
C 1.203 0.203 -1.040
N 1.738 -0.118 0.164
C 3.093 -0.052 0.501
C 3.517 -0.401 1.818
C 4.866 -0.282 1.971
S 5.622 0.247 0.532
C 4.132 0.321 -0.311
C -0.310 0.098 -1.091
C -0.880 -0.136 -2.488
C -2.365 0.176 -2.305
C -2.380 1.397 -1.392
S -1.967 2.979 -2.214
C -0.443 2.683 -1.248
C -1.022 1.390 -0.623
S -1.100 1.649 1.164
C -2.213 0.347 1.739
C -1.660 -1.040 1.799
C -2.318 -2.234 1.633
N -1.359 -3.166 1.825
N -0.175 -2.610 2.086
N -0.354 -1.318 2.075
H 1.103 -0.378 0.910
H 2.839 -0.721 2.596
H 5.448 -0.478 2.854
H 4.082 0.627 -1.338
H -0.632 -0.718 -0.442
H -0.693 -1.147 -2.844
H -0.418 0.557 -3.190
H -2.889 0.356 -3.243
H -2.860 -0.657 -1.795
H -3.274 1.483 -0.778
H 0.432 2.512 -1.869
H -0.245 3.473 -0.527
H -3.126 0.355 1.143
H -2.486 0.677 2.742
H -3.338 -2.481 1.405
H -1.430 -4.168 1.783

O=C(Nc1ccsc1)[C@@H]1CC[C@H]2SC[C@@]21SCc1c[nH]nn1, C14H16N4OS3

Rotational constants (GHz): 0.290, 0.175, 0.129

38
O=C(Nc1ccsc1)[C@@H]1CC[C@H]2SC[C@@]21SCc1c[nH]nn1 C14H16N4OS3
O -0.181 2.598 0.856
C 0.129 1.457 0.553
N 0.561 0.527 1.447
C 0.689 0.713 2.826
C 1.167 -0.352 3.648
C 1.223 0.001 4.963
S 0.705 1.611 5.209
C 0.397 1.845 3.540
C 0.006 0.900 -0.857
C 0.001 2.005 -1.967
C -1.436 2.106 -2.587
C -2.193 1.483 -1.443
S -3.775 0.602 -1.098
C -2.469 -0.205 -0.053
C -1.387 0.258 -1.055
S -1.299 -0.934 -2.446
C -0.657 -2.403 -1.590
C 0.796 -2.408 -1.271
C 1.873 -2.748 -2.052
N 2.938 -2.559 -1.245
N 2.575 -2.132 -0.035
N 1.273 -2.041 -0.046
H 0.785 -0.394 1.088
H 1.453 -1.320 3.263
H 1.545 -0.603 5.794
H 0.030 2.781 3.162
H 0.810 0.190 -1.021
H 0.265 2.954 -1.505
H 0.737 1.771 -2.732
H -1.712 3.137 -2.792
H -1.515 1.528 -3.507
H -2.096 2.170 -0.598
H -2.387 0.314 0.903
H -2.610 -1.271 0.099
H -1.223 -2.568 -0.675
H -0.890 -3.222 -2.269
H 1.960 -3.088 -3.067
H 3.913 -2.703 -1.439

O=C(Nc1ccsc1)[C@@H]1CC[C@H]2SC[C@]21SCc1c[nH]nn1, C14H16N4OS3

Rotational constants (GHz): 0.435, 0.160, 0.135

38
O=C(Nc1ccsc1)[C@@H]1CC[C@H]2SC[C@]21SCc1c[nH]nn1 C14H16N4OS3
O 1.139 -0.062 1.598
C 0.303 -0.457 0.805
N -1.041 -0.387 1.047
C -1.640 0.198 2.166
C -3.063 0.226 2.288
C -3.469 0.864 3.424
S -2.143 1.417 4.347
C -1.007 0.808 3.218
C 0.656 -1.154 -0.494
C 1.246 -2.542 -0.155
C 2.694 -2.243 0.238
C 3.121 -1.141 -0.725
S 3.580 -1.742 -2.397
C 1.923 -1.042 -2.712
C 1.810 -0.487 -1.271
S 1.955 1.314 -1.229
C 0.533 1.830 -2.231
C -0.766 1.823 -1.508
C -1.199 2.606 -0.464
N -2.435 2.144 -0.202
N -2.768 1.129 -1.006
N -1.753 0.935 -1.808
H -1.661 -0.644 0.297
H -3.735 -0.207 1.562
H -4.478 1.018 3.767
H 0.050 0.919 3.368
H -0.228 -1.230 -1.130
H 0.684 -3.049 0.628
H 1.219 -3.168 -1.048
H 2.732 -1.861 1.256
H 3.336 -3.119 0.160
H 3.853 -0.454 -0.309
H 1.934 -0.283 -3.490
H 1.180 -1.801 -2.949
H 0.451 1.201 -3.116
H 0.785 2.836 -2.563
H -0.739 3.398 0.097
H -3.060 2.406 0.542